# Computed conformers (isolated molecules, atoms numbered as in the SMILES, hydrogens last, machine-learned potential, ±0.4 kJ/mol)

## C=CC[C@](C)(N)C#N

| conformer | shape | relative energy (kJ/mol) |
| --- | --- | --- |
| 1 | C1-C2-C3-C4 -112°; C2-C3-C4-C5 -178°; C3-C4-N6-H17 -56° | 0.00 |
| 2 | C1-C2-C3-C4 -122°; C2-C3-C4-C5 58°; C3-C4-N6-H17 178° | 5.82 |
| 3 | C1-C2-C3-C4 -112°; C2-C3-C4-C5 -179°; C3-C4-N6-H17 67° | 8.76 |
| 4 | C1-C2-C3-C4 17°; C2-C3-C4-C5 178°; C3-C4-N6-H17 -58° | 11.07 |
| 5 | C1-C2-C3-C4 -114°; C2-C3-C4-C5 63°; C3-C4-N6-H17 66° | 14.53 |

## C=CCC(N)(C#N)C#N

| conformer | shape | relative energy (kJ/mol) |
| --- | --- | --- |
| 1 | C1-C2-C3-C4 -113°; C2-C3-C4-N5 -177°; C3-C4-N5-H15 179° | 0.00 |
| 2 | C1-C2-C3-C4 -101°; C2-C3-C4-N5 -58°; C3-C4-N5-H15 67° | 0.54 |
| 3 | C1-C2-C3-C4 125°; C2-C3-C4-N5 -56°; C3-C4-N5-H15 -54° | 3.57 |
| 4 | C1-C2-C3-C4 110°; C2-C3-C4-N5 -61°; C3-C4-N5-H15 -66° | 4.54 |
| 5 | C1-C2-C3-C4 -111°; C2-C3-C4-N5 -178°; C3-C4-N5-H15 -60° | 8.10 |

## C=CC[C@](N)(C#N)CC(F)(F)F

| conformer | shape | relative energy (kJ/mol) |
| --- | --- | --- |
| 1 | C1-C2-C3-C4 119°; C2-C3-C4-N5 177°; C3-C4-N5-H18 -60°; C3-C4-C8-C9 175°; C4-C8-C9-F10 -64° | 0.00 |
| 2 | C1-C2-C3-C4 -112°; C2-C3-C4-N5 61°; C3-C4-N5-H18 -171°; C3-C4-C8-C9 54°; C4-C8-C9-F10 49° | 0.72 |
| 3 | C1-C2-C3-C4 101°; C2-C3-C4-N5 55°; C3-C4-N5-H18 -63°; C3-C4-C8-C9 173°; C4-C8-C9-F10 -66° | 3.28 |
| 4 | C1-C2-C3-C4 -101°; C2-C3-C4-N5 -178°; C3-C4-N5-H18 -177°; C3-C4-C8-C9 177°; C4-C8-C9-F10 -65° | 4.83 |
| 5 | C1-C2-C3-C4 -99°; C2-C3-C4-N5 -173°; C3-C4-N5-H18 -178°; C3-C4-C8-C9 -66°; C4-C8-C9-F10 -69° | 8.04 |

## C=CC[C@](N)(C#N)CCC(=O)O

| conformer | shape | relative energy (kJ/mol) |
| --- | --- | --- |
| 1 | C1-C2-C3-C4 -112°; C2-C3-C4-N5 62°; C3-C4-N5-H18 -49°; C3-C4-C8-C9 -178°; C4-C8-C9-C10 -178° | 0.00 |
| 2 | C1-C2-C3-C4 -113°; C2-C3-C4-N5 64°; C3-C4-N5-H18 -49°; C3-C4-C8-C9 -164°; C4-C8-C9-C10 -54° | 1.40 |
| 3 | C1-C2-C3-C4 -112°; C2-C3-C4-N5 64°; C3-C4-N5-H18 -170°; C3-C4-C8-C9 -58°; C4-C8-C9-C10 91° | 1.78 |
| 4 | C1-C2-C3-C4 -112°; C2-C3-C4-N5 61°; C3-C4-N5-H18 -54°; C3-C4-C8-C9 61°; C4-C8-C9-C10 -89° | 3.01 |
| 5 | C1-C2-C3-C4 -113°; C2-C3-C4-N5 64°; C3-C4-N5-H18 -48°; C3-C4-C8-C9 -166°; C4-C8-C9-C10 -63° | 4.99 |

## C=CC[C@](N)(C#N)CCN

| conformer | shape | relative energy (kJ/mol) |
| --- | --- | --- |
| 1 | C1-C2-C3-C4 -111°; C2-C3-C4-N5 62°; C3-C4-N5-H16 -53°; C3-C4-C8-C9 72°; C4-C8-C9-N10 -72° | 0.00 |
| 2 | C1-C2-C3-C4 -112°; C2-C3-C4-N5 63°; C3-C4-N5-H16 -53°; C3-C4-C8-C9 -52°; C4-C8-C9-N10 -59°; hydrogen bond N5-H···N10 2.19 Å | 1.33 |
| 3 | C1-C2-C3-C4 124°; C2-C3-C4-N5 179°; C3-C4-N5-H16 64°; C3-C4-C8-C9 -53°; C4-C8-C9-N10 -60°; hydrogen bond N5-H···N10 2.17 Å | 1.74 |
| 4 | C1-C2-C3-C4 102°; C2-C3-C4-N5 56°; C3-C4-N5-H16 -179°; C3-C4-C8-C9 179°; C4-C8-C9-N10 -177° | 4.46 |
| 5 | C1-C2-C3-C4 -105°; C2-C3-C4-N5 -178°; C3-C4-N5-H16 -56°; C3-C4-C8-C9 -180°; C4-C8-C9-N10 -177° | 5.67 |

## C=CC[C@](N)(C#N)CS(C)(=O)=O

| conformer | shape | relative energy (kJ/mol) |
| --- | --- | --- |
| 1 | C1-C2-C3-C4 -111°; C2-C3-C4-N5 62°; C3-C4-N5-H18 -58°; C3-C4-C8-S9 175°; C4-C8-S9-C10 -86°; hydrogen bond N5-H···O11 2.12 Å | 0.00 |
| 2 | C1-C2-C3-C4 -113°; C2-C3-C4-N5 64°; C3-C4-N5-H18 -164°; C3-C4-C8-S9 -166°; C4-C8-S9-C10 91°; hydrogen bond N5-H···O12 2.29 Å | 7.91 |
| 3 | C1-C2-C3-C4 -111°; C2-C3-C4-N5 64°; C3-C4-N5-H18 -50°; C3-C4-C8-S9 70°; C4-C8-S9-C10 84° | 8.99 |
| 4 | C1-C2-C3-C4 -112°; C2-C3-C4-N5 59°; C3-C4-N5-H18 46°; C3-C4-C8-S9 -80°; C4-C8-S9-C10 -90°; hydrogen bond N5-H···O11 2.29 Å | 9.93 |
| 5 | C1-C2-C3-C4 -111°; C2-C3-C4-N5 62°; C3-C4-N5-H18 -52°; C3-C4-C8-S9 -54°; C4-C8-S9-C10 -161°; hydrogen bond N5-H···O11 2.14 Å | 11.26 |